# Computed reaction thermochemistry (gas phase, 298.15 K, machine-learned potential, ±0.6 kcal/mol)

reaction: type; heat of reaction (kcal/mol); ΔG (kcal/mol); log10 K
- O=[N+]([O-])c1nonc1NO + water, O -> ONc1cnon1 + nitric acid, O[N+](=O)[O-]: reverse of the nitration of the aromatic ring with nitric acid; 18.8; 17.2; -12.6
- ONc1nonc1Cl + hydrogen chloride, Cl -> ONc1cnon1 + chlorine, ClCl: reverse of the chlorination of the aromatic ring; 24.1; 23.4; -17.2
- ONc1nsnc1Cl + hydrogen chloride, Cl -> ONc1cnsn1 + chlorine, ClCl: reverse of the chlorination of the aromatic ring; 26.5; 25.9; -19.0
- O=[N+]([O-])c1nsnc1NO + water, O -> ONc1cnsn1 + nitric acid, O[N+](=O)[O-]: reverse of the nitration of the aromatic ring with nitric acid; 23.6; 22.1; -16.2
- O=[N+]([O-])c1nc(NO)co1 + water, O -> ONc1cocn1 + nitric acid, O[N+](=O)[O-]: reverse of the nitration of the aromatic ring with nitric acid; 19.4; 18.3; -13.4
- ONc1ncoc1Cl + hydrogen chloride, Cl -> ONc1cocn1 + chlorine, ClCl: reverse of the chlorination of the aromatic ring; 23.8; 23.7; -17.4
- ONc1coc(Cl)n1 + hydrogen chloride, Cl -> ONc1cocn1 + chlorine, ClCl: reverse of the chlorination of the aromatic ring; 25.8; 25.3; -18.5
- O=[N+]([O-])c1ocnc1NO + water, O -> ONc1cocn1 + nitric acid, O[N+](=O)[O-]: reverse of the nitration of the aromatic ring with nitric acid; 24.6; 23.2; -17.0
- ONc1nnsc1Cl + hydrogen chloride, Cl -> ONc1csnn1 + chlorine, ClCl: reverse of the chlorination of the aromatic ring; 21.9; 21.6; -15.8
- O=[N+]([O-])c1snnc1NO + water, O -> ONc1csnn1 + nitric acid, O[N+](=O)[O-]: reverse of the nitration of the aromatic ring with nitric acid; 20.8; 19.4; -14.2
- O=[N+]([O-])c1nc(NO)no1 + water, O -> ONc1ncon1 + nitric acid, O[N+](=O)[O-]: reverse of the nitration of the aromatic ring with nitric acid; 15.3; 14.2; -10.4
- ONc1noc(Cl)n1 + hydrogen chloride, Cl -> ONc1ncon1 + chlorine, ClCl: reverse of the chlorination of the aromatic ring; 25.3; 24.8; -18.2
- O=[N+]([O-])c1nnc(NO)c(O)n1 + water, O -> ONc1nncnc1O + nitric acid, O[N+](=O)[O-]: reverse of the nitration of the aromatic ring with nitric acid; 21.9; 20.7; -15.2
- ONc1nnc(Cl)nc1O + hydrogen chloride, Cl -> ONc1nncnc1O + chlorine, ClCl: reverse of the chlorination of the aromatic ring; 27.5; 27.0; -19.8